## Conformers (computed, isolated molecules, atoms numbered as in the SMILES, hydrogens last, ±0.1 kcal/mol)

### CO[C@@H]1C[C@@H](C)c2cc(C)ccc2C[C@@H]1SC

conformer  shape                                    energy above the lowest (kcal/mol)
1          C1-O2-C3-C4 -82°; C14-C15-S16-C17 80°    0.00
2          C1-O2-C3-C4 -83°; C14-C15-S16-C17 81°    0.00
3          C1-O2-C3-C4 -85°; C14-C15-S16-C17 -46°   0.35
4          C1-O2-C3-C4 -121°; C14-C15-S16-C17 168°  1.10
5          C1-O2-C3-C4 -84°; C14-C15-S16-C17 165°   1.28

### CO[C@@H]1C[C@@H](C)c2cc(C)ccc2C[C@H]1SC

conformer  shape                                    energy above the lowest (kcal/mol)
1          C1-O2-C3-C4 -69°; C14-C15-S16-C17 -63°   0.00
2          C1-O2-C3-C4 -148°; C14-C15-S16-C17 79°   1.24
3          C1-O2-C3-C4 -68°; C14-C15-S16-C17 77°    1.49
4          C1-O2-C3-C4 -95°; C14-C15-S16-C17 -148°  1.66
5          C1-O2-C3-C4 -95°; C14-C15-S16-C17 -149°  1.66

### CO[C@@H]1C[C@H](C)c2cc(C)ccc2C[C@H]1SC

conformer  shape                                    energy above the lowest (kcal/mol)
1          C1-O2-C3-C4 -92°; C14-C15-S16-C17 -148°  0.00
2          C1-O2-C3-C4 -73°; C14-C15-S16-C17 -157°  1.00
3          C1-O2-C3-C4 -113°; C14-C15-S16-C17 51°   1.31
4          C1-O2-C3-C4 -74°; C14-C15-S16-C17 -61°   1.39
5          C1-O2-C3-C4 68°; C14-C15-S16-C17 76°     1.72